Bonds broken and formed (computed, gas phase, 298.15 K, bond dissociation enthalpies in kcal/mol, ±0.5 kcal/mol)

COC(C)CCl + hydrogen peroxide, OO -> CC(O)CCl + methyl hydroperoxide, COO: ΔH -5.3 kcal/mol
  broken: C-O in COC(C)CCl 84.1, O-O in hydrogen peroxide, OO 50.1
  formed: C-O in CC(O)CCl 95.4, O-O in methyl hydroperoxide, COO 44.1